Isomers (computed, gas phase, 298.15 K)

C8H15NS (±0.009 eV)

isomer: relative enthalpy (eV)
CC[C@H]1C[C@H]2NCS[C@@H]2C1: 0.395
CC[C@H]1C[C@H]2NCS[C@H]2C1: 0.000
CC[C@H]1C[C@@H]2NCS[C@H]2C1: 0.393
CC[C@@H]1C[C@H]2NCS[C@H]2C1: 0.005

C9H16S2 (±0.009 eV)

C1CSCC[C@H]2SCC[C@@H]2C1: 0.016
C1CSCC[C@H]2SCC[C@H]2C1: 0.000

C10H8N2O2S (±0.03 eV)

O=C(O)c1cncc(Cc2cccs2)n1: 0.000
CC(=O)c1ccc(Sc2ncco2)cn1: 0.906
O=[N+]([O-])c1ccc(Cc2cnsc2)cc1: 2.919
O=C(c1ccoc1)[C@H]1CSc2[nH]ncc21: 1.693
O=S(=O)(c1ccccc1)c1cccnn1: 1.930

C12H17O2P (±0.011 eV)

CP(C)(=O)[C@H]1C[C@@H](c2ccccc2)CO1: 0.000
CP(C)(=O)[C@H]1C[C@H](c2ccccc2)CO1: 0.041

C7H12N2O3 (±0.01 eV)

CO/C(CC(C)=O)=N\CC(N)=O: 0.146
CO/C(CC(C)=O)=N/CC(N)=O: 0.000

C5H8FNO2 (±0.008 eV)

COC(=O)C/C=N\CF: 0.165
COC(=O)C/C=N/CF: 0.000